Effects of one substituent (computed, gas phase, 298.15 K, machine-learned potential, ±2 kJ/mol)

Bond dissociation enthalpy

| substituent | molecule | product | bond dissociation enthalpy (kJ/mol) |
| --- | --- | --- | --- |
| propynyl | CC#CCSCC | [CH2]C#CC + CC[S] | 257 |
| 4-nitrophenyl | CCSCc1ccc([N+](=O)[O-])cc1 | CC[S] + [CH2]c1ccc([N+](=O)[O-])cc1 | 258 |
| cyano | CCSCC#N | CC[S] + [CH2]C#N | 273 |
| dimethylamino | CCSCN(C)C | CC[S] + [CH2]N(C)C | 277 |
| methylthio | CCSCSC | CC[S] + [CH2]SC | 281 |
| methoxycarbonyl | CCSCC(=O)OC | CC[S] + [CH2]C(=O)OC | 289 |
| cyclopropyl | CCSCC1CC1 | CC[S] + [CH2]C1CC1 | 296 |
| carbamoyl | CCSCC(N)=O | CC[S] + [CH2]C(N)=O | 299 |
| chloro | CCSCCl | CC[S] + [CH2]Cl | 299 |
| methoxy | CCSCOC | CC[S] + [CH2]OC | 299 |
| acetoxy | CCSCOC(C)=O | CC[S] + [CH2]OC(C)=O | 300 |
| hydroxy | CCSCO | CC[S] + [CH2]O | 302 |
| nitro | CCSC[N+](=O)[O-] | CC[S] + [CH2][N+](=O)[O-] | 304 |
| bromo | CCSCBr | CC[S] + [CH2]Br | 306 |
| H | CCSC | CC[S] + [CH3] | 306 |
| isopropyl | CCSCC(C)C | CC[S] + [CH2]C(C)C | 308 |
| tert-butyl | CCSCC(C)(C)C | CC[S] + [CH2]C(C)(C)C | 308 |
| aminomethyl | CCSCCN | CC[S] + [CH2]CN | 311 |
| hydroxymethyl | CCSCCO | CC[S] + [CH2]CO | 314 |
| methylsulfonyl | CCSCS(C)(=O)=O | CC[S] + [CH2]S(C)(=O)=O | 322 |

| substituent | molecule | product | bond dissociation enthalpy (kJ/mol) |
| --- | --- | --- | --- |
| tert-butyl | CC(C)(C)CCCCl | [CH2]CC(C)(C)C + [CH2]Cl | 368 |
| methylthio | CSCCCCl | [CH2]CSC + [CH2]Cl | 369 |
| ethyl | CCCCCCl | [CH2]CCC + [CH2]Cl | 371 |
| methyl | CCCCCl | [CH2]CC + [CH2]Cl | 371 |
| 2-oxopropyl | CC(=O)CCCCCl | [CH2]CCC(C)=O + [CH2]Cl | 371 |
| aminomethyl | NCCCCCl | [CH2]CCN + [CH2]Cl | 372 |
| benzyl | ClCCCCc1ccccc1 | [CH2]Cl + [CH2]CCc1ccccc1 | 372 |
| hydroxymethyl | OCCCCCl | [CH2]CCO + [CH2]Cl | 373 |
| cyanomethyl | N#CCCCCCl | [CH2]CCC#N + [CH2]Cl | 373 |
| nitrooxy | O=[N+]([O-])OCCCCl | [CH2]CO[N+](=O)[O-] + [CH2]Cl | 374 |
| amino | NCCCCl | [CH2]CN + [CH2]Cl | 374 |
| acetyl | CC(=O)CCCCl | [CH2]CC(C)=O + [CH2]Cl | 375 |
| nitrosooxy | O=NOCCCCl | [CH2]CON=O + [CH2]Cl | 375 |
| fluoro | FCCCCl | [CH2]CF + [CH2]Cl | 376 |
| 4-cyanophenyl | N#Cc1ccc(CCCCl)cc1 | [CH2]Cc1ccc(C#N)cc1 + [CH2]Cl | 376 |
| cyano | N#CCCCCl | [CH2]CC#N + [CH2]Cl | 377 |
| 4-chlorophenyl | ClCCCc1ccc(Cl)cc1 | [CH2]Cl + [CH2]Cc1ccc(Cl)cc1 | 377 |
| 4-fluorophenyl | Fc1ccc(CCCCl)cc1 | [CH2]Cc1ccc(F)cc1 + [CH2]Cl | 377 |
| phenyl | ClCCCc1ccccc1 | [CH2]Cl + [CH2]Cc1ccccc1 | 377 |
| methylperoxy | COOCCCCl | [CH2]COOC + [CH2]Cl | 379 |

Proton affinity

| substituent | molecule | product | proton affinity (kJ/mol) |
| --- | --- | --- | --- |
| cyano | N#CCC(=O)NCC(=O)O | N#CCC(=[OH+])NCC(=O)O | 837 |
| nitrooxy | O=C(O)CNC(=O)CO[N+](=O)[O-] | O=C(O)CNC(=[OH+])CO[N+](=O)[O-] | 862 |
| cyanomethyl | N#CCCC(=O)NCC(=O)O | N#CCCC(=[OH+])NCC(=O)O | 873 |
| mercapto | O=C(O)CNC(=O)CS | O=C(O)CNC(=[OH+])CS | 880 |
| H | CC(=O)NCC(=O)O | CC(=[OH+])NCC(=O)O | 888 |
| hydroxy | O=C(O)CNC(=O)CO | O=C(O)CNC(=[OH+])CO | 892 |
| methylthio | CSCC(=O)NCC(=O)O | CSCC(=[OH+])NCC(=O)O | 892 |
| phenyl | O=C(O)CNC(=O)Cc1ccccc1 | O=C(O)CNC(=[OH+])Cc1ccccc1 | 902 |
| tert-butyl | CC(C)(C)CC(=O)NCC(=O)O | CC(C)(C)CC(=[OH+])NCC(=O)O | 906 |
| cyclopropyl | O=C(O)CNC(=O)CC1CC1 | O=C(O)CNC(=[OH+])CC1CC1 | 910 |
| hydroxymethyl | O=C(O)CNC(=O)CCO | O=C(O)CNC(=[OH+])CCO | 911 |
| amino | NCC(=O)NCC(=O)O | NCC(=[OH+])NCC(=O)O | 913 |
| benzyl | O=C(O)CNC(=O)CCc1ccccc1 | O=C(O)CNC(=[OH+])CCc1ccccc1 | 913 |
| dimethylamino | CN(C)CC(=O)NCC(=O)O | CN(C)CC(=[OH+])NCC(=O)O | 914 |
| acetyl | CC(=O)CC(=O)NCC(=O)O | CC(=O)CC(=[OH+])NCC(=O)O | 915 |
| methoxycarbonyl | COC(=O)CC(=O)NCC(=O)O | COC(=O)CC(=[OH+])NCC(=O)O | 916 |
| dimethoxyphosphoryl | COP(=O)(CC(=O)NCC(=O)O)OC | COP(=O)(CC(=[OH+])NCC(=O)O)OC | 923 |
| carbamoyl | NC(=O)CC(=O)NCC(=O)O | NC(=O)CC(=[OH+])NCC(=O)O | 924 |
| acetamido | CC(=O)NCC(=O)NCC(=O)O | CC(=O)NCC(=[OH+])NCC(=O)O | 927 |
| methoxymethyl | COCCC(=O)NCC(=O)O | COCCC(=[OH+])NCC(=O)O | 931 |